**Geometry (computed, gas phase, Å, at the energy minimum)**

C=CC[C@H](O)/C=C/C(C)(C)C, C10H18O:

Rotational constants (GHz): 1.846, 0.530, 0.500

29
C10H18O
C 1.598 1.816 -1.700
H 2.433 2.511 -1.785
H -1.234 -0.791 3.194
H 4.112 0.788 -2.094
H -2.951 0.448 0.103
H -2.244 -0.745 -0.994
C 3.308 0.076 -2.235
C -2.011 -0.609 2.452
H 2.540 0.683 0.303
C 2.033 0.442 -2.104
H 0.848 2.876 0.002
H 0.550 -0.146 1.510
C -1.480 -0.849 1.035
C -1.030 -2.308 0.915
C -0.276 0.033 0.828
H -2.355 0.419 2.566
H -3.430 -1.245 0.212
C 1.098 1.841 -0.246
C -2.589 -0.577 0.027
H -0.944 1.222 -0.770
O 2.137 1.489 0.643
H -0.650 -2.515 -0.086
H -2.847 -1.278 2.664
H 3.580 -0.936 -2.501
C -0.137 0.997 -0.081
H -0.239 -2.530 1.632
H -1.866 -2.982 1.112
H 0.795 2.167 -2.352
H 1.253 -0.297 -2.248

C=CC[C@H](O)/C=C/C1CCC1, C10H16O:

Rotational constants (GHz): 2.235, 0.465, 0.428

27
C10H16O
H 2.092 0.085 -1.204
C 3.142 -0.852 0.458
H 1.969 1.190 1.642
H 0.312 -0.790 1.158
C -1.750 -1.294 -0.553
H 2.853 -1.338 1.390
H 4.402 0.610 1.646
H -3.785 -0.820 -1.034
H -2.163 -0.624 1.209
O -2.016 -1.492 0.820
C 2.438 1.160 0.658
H -3.601 2.412 0.768
H 2.343 2.137 0.188
C -0.356 -0.795 -0.815
C -2.772 0.995 -0.555
H -1.928 1.628 -0.801
H 4.452 0.802 -0.115
C -2.804 -0.365 -1.179
C 0.565 -0.579 0.123
H 3.641 -1.576 -0.182
C 3.832 0.501 0.727
H -2.616 -0.296 -2.252
H -0.112 -0.605 -1.858
H -4.534 0.826 0.590
C 1.938 -0.075 -0.135
C -3.680 1.433 0.318
H -1.862 -2.279 -1.012